Enthalpies of isomers (calculated, gas phase, 298.15 K):

C10H15F3O2 (±0.011 eV):

isomer	enthalpy above the lowest of these (eV)
C=CO[C@@H](/C=C\OC(F)(F)F)C(C)(C)C	0.000
C=CO[C@@H](/C=C/OC(F)(F)F)C(C)(C)C	0.045

C10H9N3O2 (±0.03 eV):

isomer	enthalpy above the lowest of these (eV)
Nc1ccc(-c2cc(=O)[nH]c(=O)[nH]2)cc1	0.000
N#CCC(=O)Nc1cccc(C(N)=O)c1	0.689
CCc1cc2ncc(C(=O)O)nc2cn1	1.033
COC(=O)c1nc(C#N)cc(C2CC2)n1	2.788
COc1nc2c(c3cnncc13)CCO2	2.839
O=Cc1ccncc1COc1cc[nH]n1	2.970
C=COc1nccc2nc(NO)ccc12	3.473
O=[N+]([O-])c1nc(Cc2ccccc2)c[nH]1	4.249